# Calculated bond dissociation enthalpies (gas phase, 298.15 K, from a machine-learned potential, ±2 kJ/mol)

## NC(=O)CCCCCCc1ccccc1

bond: radicals formed | bond dissociation enthalpy (kJ/mol)
- C-H: NC(=O)CCCCCCc1cc[c]cc1 + [H] | 473
- N-H: [NH]C(=O)CCCCCCc1ccccc1 + [H] | 473
- C-H: NC(=O)CCCCCCc1[c]cccc1 + [H] | 471
- C-H: NC(=O)CCCCCCc1c[c]ccc1 + [H] | 469
- C-C: [CH2]CCCCCC(N)=O + [c]1ccccc1 | 435
- C-H: NC(=O)C[CH]CCCCc1ccccc1 + [H] | 418
- C-N: [NH2] + O=[C]CCCCCCc1ccccc1 | 417
- C-H: NC(=O)CC[CH]CCCc1ccccc1 + [H] | 413
- C-H: NC(=O)CCCC[CH]Cc1ccccc1 + [H] | 412
- C-H: NC(=O)CCC[CH]CCc1ccccc1 + [H] | 402
- C-H: NC(=O)[CH]CCCCCc1ccccc1 + [H] | 401
- C-C: [CH2]CCCC(N)=O + [CH2]Cc1ccccc1 | 381
- C-C: [CH2]CCC(N)=O + [CH2]CCc1ccccc1 | 379
- C-C: [CH2]CC(N)=O + [CH2]CCCc1ccccc1 | 379
- C-C: N[C]=O + [CH2]CCCCCc1ccccc1 | 371
- C-C: [CH2]C(N)=O + [CH2]CCCCc1ccccc1 | 367
- C-H: NC(=O)CCCCC[CH]c1ccccc1 + [H] | 367
- C-C: [CH2]CCCCC(N)=O + [CH2]c1ccccc1 | 329

## NC(=O)CCCCCCl

- N-H: [NH]C(=O)CCCCCCl + [H] | 470
- C-H: NC(=O)C[CH]CCCCl + [H] | 420
- C-H: NC(=O)CC[CH]CCCl + [H] | 416
- C-N: [NH2] + O=[C]CCCCCCl | 414
- C-H: NC(=O)CCC[CH]CCl + [H] | 411
- C-H: NC(=O)CCCC[CH]Cl + [H] | 409
- C-H: NC(=O)[CH]CCCCCl + [H] | 395
- C-C: [CH2]CC(N)=O + [CH2]CCCl | 377
- C-C: [CH2]CCC(N)=O + [CH2]CCl | 375
- C-C: [CH2]CCCC(N)=O + [CH2]Cl | 373
- C-C: N[C]=O + [CH2]CCCCCl | 368
- C-C: [CH2]C(N)=O + [CH2]CCCCl | 362
- C-Cl: [CH2]CCCCC(N)=O + [Cl] | 358